Calculated enthalpies of isomers (gas phase, 298.15 K, ±0.2 kcal/mol)

**C8H14F2OS**

isomer: relative enthalpy (kcal/mol)
- C[S@](=O)[C@@H]1CC[C@H](C(F)F)CC1: 0.6
- C[S@](=O)[C@@H]1CC[C@@H](C(F)F)CC1: 0.0

**C11H10FNO3**

- C=CO[C@H](/C=C/F)c1ccc([N+](=O)[O-])cc1: 0.6
- C=CO[C@H](/C=C\F)c1ccc([N+](=O)[O-])cc1: 0.0